Computed positions (Å), a relaxed molecule. Atoms in the order of the SMILES, hydrogens last

**C=C(C)[C@H](C=O)CN(C)C**

Bonds of each atom but hydrogen, with their lengths:
C1: C2 1.334, H11 1.082, H12 1.083
C2: C1 1.334, C3 1.499, C4 1.513
C3: C2 1.499, H13 1.092, H14 1.088, H15 1.090
C4: C2 1.513, C5 1.515, C7 1.522, H16 1.095
C5: C4 1.515, O6 1.206, H17 1.105
O6: C5 1.206
C7: C4 1.522, N8 1.453, H18 1.089, H19 1.104
N8: C7 1.453, C9 1.451, C10 1.452
C9: N8 1.451, H20 1.089, H21 1.102, H22 1.089
C10: N8 1.452, H23 1.088, H24 1.102, H25 1.088

Double bonds: C1=C2, C5=O6

Angles: C1–C2–C3 123°, C1–C2–C4 121°, C3–C2–C4 117°, C2–C4–C5 107°, C2–C4–C7 114°, C5–C4–C7 111°, C4–C5–O6 125°, C4–C7–N8 113°, C7–N8–C9 110°, C7–N8–C10 112°, C9–N8–C10 110°

Positions:
C1 -0.902 0.568 2.456
C2 -0.346 -0.251 1.562
C3 0.934 -0.985 1.826
C4 -1.024 -0.523 0.237
C5 -1.701 -1.874 0.342
O6 -1.422 -2.839 -0.326
C7 -0.083 -0.480 -0.958
N8 0.729 0.724 -0.994
C9 1.711 0.618 -2.057
C10 -0.080 1.915 -1.181
H11 -0.444 0.739 3.421
H12 -1.822 1.097 2.240
H13 0.812 -2.058 1.664
H14 1.268 -0.826 2.849
H15 1.710 -0.635 1.145
H16 -1.836 0.203 0.126
H17 -2.483 -1.933 1.121
H18 0.582 -1.341 -0.911
H19 -0.677 -0.597 -1.881
H20 2.345 1.503 -2.060
H21 1.244 0.524 -3.051
H22 2.338 -0.257 -1.892
H23 0.571 2.784 -1.244
H24 -0.683 1.867 -2.102
H25 -0.747 2.057 -0.333